# Heats of reaction, computed (gas phase, 298.15 K, machine-learned potential, ±0.6 kcal/mol)

reaction,type,reaction enthalpy (kcal/mol)
CP(C)CCS(C)=O + C = CCS(C)=O + CP(C)C,exchange of groups with methane,1.8
CP(C)CCS(C)=O + ClCl = CP(C)CC(Cl)S(C)=O + Cl,chlorination of a saturated carbon,-28.0
CP(C)CCS(C)=O + C = CCP(C)C + CS(C)=O,exchange of groups with methane,3.9
CP(C)CCS(C)=O + ClCl = CP(C)C(Cl)CS(C)=O + Cl,chlorination of a saturated carbon,-29.3